**Reaction enthalpies from bond strengths, computed (isolated molecules, 298.15 K, bond dissociation enthalpies in kJ/mol, from a machine-learned potential, ±2 kJ/mol)**

NCC1CCNC1 + Cl → ClC1CCNC1 + CN
Broken: C-C in NCC1CCNC1 333.1, Cl-H in Cl 431.1
Formed: C-Cl in ClC1CCNC1 346.4, C-H in CN 387.8
ΔH = 764.2 - 734.2 = 30.0 kJ/mol

CCc1cccc2cc[nH]c12 + C → CC(C)c1cccc2cc[nH]c12 + [H][H]
Broken: C-H in CCc1cccc2cc[nH]c12 362.6, C-H in C 438.0
Formed: C-C in CC(C)c1cccc2cc[nH]c12 313.8, H-H in [H][H] 435.4
ΔH = 800.6 - 749.2 = 51.4 kJ/mol